Computed geometry (gas phase, Å, at the energy minimum)

**CP(C)[C@H]1COO1, C4H9O2P**

Rotational constants (GHz): 3.837, 1.558, 1.438

16
CP(C)[C@H]1COO1
H -1.735 -0.891 -1.366
C 1.376 1.252 1.063
O -0.409 -1.273 1.031
C -1.005 -0.036 0.540
C -1.958 -0.862 -0.299
H 2.249 1.798 0.708
H 1.324 -0.963 -0.858
H -3.022 -0.707 -0.136
H 1.689 0.270 1.416
O -1.488 -2.060 0.360
H 0.943 1.812 1.891
H 1.926 0.436 -1.778
H -1.493 0.487 1.365
C 1.036 -0.059 -1.392
P 0.153 1.121 -0.301
H 0.413 -0.325 -2.245

**C[S@](=O)[C@H]1COO1, C3H6O3S**

Rotational constants (GHz): 4.386, 1.693, 1.364

13
C[S@](=O)[C@H]1COO1
O -0.887 1.772 1.378
H 1.743 -0.885 -1.317
O 0.341 1.520 0.559
C 1.753 -1.058 -0.242
H 2.254 -0.250 0.290
C -0.373 0.531 -0.188
S 0.059 -1.162 0.334
H -2.305 0.280 0.894
H -2.238 1.681 -0.231
O -0.687 -2.033 -0.607
H 2.229 -2.008 -0.018
C -1.666 1.017 0.413
H -0.222 0.596 -1.265

**C[S@](=O)[C@@H]1COO1, C3H6O3S**

Rotational constants (GHz): 4.127, 1.768, 1.621

13
C[S@](=O)[C@@H]1COO1
C -1.168 0.936 0.040
H 0.151 -0.914 -1.490
S 0.598 -1.107 0.851
H -0.213 0.773 2.058
C -0.055 0.602 0.995
O -0.620 -1.947 0.984
O 0.772 1.601 0.389
H 1.486 -2.029 -1.100
C 1.042 -1.061 -0.884
H 1.764 -0.264 -1.044
H -1.947 1.567 0.462
O -0.218 1.726 -0.727
H -1.592 0.117 -0.535

**Clc1ccc([C@H]2COO2)cc1, C8H7ClO2**

Rotational constants (GHz): 3.557, 0.419, 0.395

18
Clc1ccc([C@H]2COO2)cc1
H -1.008 -0.369 -2.391
C 0.733 -0.960 -1.195
H -0.375 -0.609 3.315
C -0.037 1.159 -0.107
C -0.282 -0.126 2.354
C 0.289 -0.193 0.004
Cl -1.162 2.098 3.600
H -0.729 2.918 0.923
H 0.441 -1.866 1.338
H -0.553 -2.090 -2.644
O 1.637 -0.205 -2.047
H 0.078 1.657 -1.059
C 0.172 -0.823 1.240
C -0.482 1.870 0.998
H 1.195 -1.907 -0.909
O 0.883 -0.677 -3.251
C -0.605 1.217 2.219
C -0.195 -1.096 -2.388

**FC(F)[C@H]1COO1, C3H4F2O2**

Rotational constants (GHz): 5.202, 2.015, 1.602

11
FC(F)[C@H]1COO1
O -0.261 -1.659 0.900
H 0.637 -1.876 -0.989
H 0.213 1.121 1.333
H 1.567 -0.886 0.185
C 0.577 -1.161 -0.171
F -1.090 2.111 0.202
C -0.421 -0.052 -0.387
H -0.790 0.138 -1.393
C -0.055 1.247 0.285
F 0.996 1.794 -0.382
O -1.373 -0.778 0.416

**N#CC[C@H]1COO1, C4H5NO2**

Rotational constants (GHz): 7.545, 1.613, 1.457

12
N#CC[C@H]1COO1
C -0.013 -0.991 0.611
O -1.533 0.751 -1.278
H 0.119 2.034 -1.091
H -0.436 -1.578 -0.203
O -1.764 0.643 0.196
N 2.587 -1.276 0.672
H 0.022 1.101 1.202
C -0.342 0.478 0.388
C -0.126 0.975 -1.021
H 0.506 0.379 -1.677
H -0.455 -1.333 1.545
C 1.435 -1.183 0.656